# Calculated enthalpies of homolysis of CC(=O)CNCC(=O)O (gas phase, 298.15 K, some bonds left out, ±0.5 kcal/mol)

bond	radicals formed	enthalpy of homolysis (kcal/mol)
C-C	methyl radical ([CH3]) + O=[C]CNCC(=O)O	84.9
C-C	acetyl radical (C[C]=O) + [CH2]NCC(=O)O	76.5
C-N	[CH2]C(C)=O + [NH]CC(=O)O	77.6
C-N	CC(=O)C[NH] + [CH2]C(=O)O	78.8
C-C	[CH2]NCC(C)=O + O=[C]O	84.6
C-O	CC(=O)CNC[C]=O + hydroxyl radical ([OH])	108.6
C-H	[CH2]C(=O)CNCC(=O)O + hydrogen atom ([H])	96.6
C-H	CC(=O)[CH]NCC(=O)O + hydrogen atom ([H])	78.0
N-H	CC(=O)C[N]CC(=O)O + hydrogen atom ([H])	98.5
C-H	CC(=O)CN[CH]C(=O)O + hydrogen atom ([H])	79.5